Computed enthalpies of isomers of C15H18S (isolated molecules, 298.15 K, from a machine-learned potential, ±0.011 eV)

{"isomer": "C=C[C@@H](S/C=C\\C1CC1)c1ccc(C)cc1", "enthalpy_above_the_lowest_of_these_ev": 0.000}
{"isomer": "C=C[C@@H](S/C=C/C1CC1)c1ccc(C)cc1", "enthalpy_above_the_lowest_of_these_ev": 0.020}